**Electron affinities of radicals, calculated (isolated molecules, 298.15 K, machine-learned potential, ±2 kJ/mol)**

radical	anion	electron affinity (kJ/mol)
CC(C)CC[CH]C#N	CC(C)CC[CH-]C#N	138.6
CC(C)CC(=O)O[CH]C#N	CC(C)CC(=O)O[CH-]C#N	166.2
CN1CC[C](C(=O)O)CC1=O	CN1CC[C-](C(=O)O)CC1=O	186.4
CN1CCC(C(=O)O)[CH]C1=O	CN1CCC(C(=O)O)[CH-]C1=O	195.4
CC(C)[CH]C(=O)OCC#N	CC(C)[CH-]C(=O)OCC#N	209.5
CN=C([CH]C#N)OC	CN=C([CH-]C#N)OC	232.7
COC(=O)[CH]C(=O)OC	COC(=O)[CH-]C(=O)OC	262.5
FC1=N[N]C(C2CC2)=C1	Fc1cc(C2CC2)[n-]n1	282.2
CCCOC(=O)C=CB([O])O	CCCOC(=O)C=CB([O-])O	322.1
CN1CCC(C([O])=O)CC1=O	CN1CCC(C(=O)[O-])CC1=O	363.3
CC(=O)NCC=COS([O])(=O)=O	CC(=O)NCC=COS(=O)(=O)[O-]	534.7